**Conformers (computed, isolated molecules, atoms numbered as in the SMILES, hydrogens last, ±0.4 kJ/mol)**

**c1cc(NCc2cnncn2)c2cc3ncncc3cc2c1**

conformer: shape | energy above the lowest (kJ/mol)
1: C2-C3-N4-C5 12°; C3-N4-C5-C6 168°; N4-C5-C6-C7 164° | 0.0
2: C2-C3-N4-C5 12°; C3-N4-C5-C6 -79°; N4-C5-C6-C7 -17° | 0.2
3: C2-C3-N4-C5 -11°; C3-N4-C5-C6 -64°; N4-C5-C6-C7 -15° | 3.0
4: C2-C3-N4-C5 14°; C3-N4-C5-C6 65°; N4-C5-C6-C7 -137° | 4.1
5: C2-C3-N4-C5 -9°; C3-N4-C5-C6 179°; N4-C5-C6-C7 -71° | 8.6

**c1cc(NCc2nnco2)ccn1**

1: C2-C3-N4-C5 -168°; C3-N4-C5-C6 170°; N4-C5-C6-N7 -8° | 0.0
2: C2-C3-N4-C5 -17°; C3-N4-C5-C6 -60°; N4-C5-C6-N7 126° | 0.6
3: C2-C3-N4-C5 167°; C3-N4-C5-C6 81°; N4-C5-C6-N7 -123° | 2.6
4: C2-C3-N4-C5 -19°; C3-N4-C5-C6 -74°; N4-C5-C6-N7 -95° | 4.4
5: C2-C3-N4-C5 161°; C3-N4-C5-C6 -68°; N4-C5-C6-N7 -81° | 4.7

**c1cc(NCc2oncc2Sc2nnns2)c2[nH]cnc2c1**

1: C2-C3-N4-C5 39°; C3-N4-C5-C6 72°; N4-C5-C6-O7 -85°; C9-C10-S11-C12 103°; C10-S11-C12-N13 21°; hydrogen bond N4-H···N13 2.13 Å | 0.0
2: C2-C3-N4-C5 -86°; C3-N4-C5-C6 -71°; N4-C5-C6-O7 -56°; C9-C10-S11-C12 81°; C10-S11-C12-N13 178° | 0.2
3: C2-C3-N4-C5 -86°; C3-N4-C5-C6 -65°; N4-C5-C6-O7 -75°; C9-C10-S11-C12 -109°; C10-S11-C12-N13 -13° | 8.0
4: C2-C3-N4-C5 172°; C3-N4-C5-C6 -62°; N4-C5-C6-O7 161°; C9-C10-S11-C12 -73°; C10-S11-C12-N13 17° | 11.6

**c1cc(NCn2cccn2)c2ccncc2c1**

1: C2-C3-N4-C5 -77°; C3-N4-C5-N6 -65°; N4-C5-N6-C7 92° | 0.0
2: C2-C3-N4-C5 -16°; C3-N4-C5-N6 -66°; N4-C5-N6-C7 123° | 0.3
3: C2-C3-N4-C5 21°; C3-N4-C5-N6 66°; N4-C5-N6-C7 -115° | 0.5
4: C2-C3-N4-C5 -9°; C3-N4-C5-N6 -60°; N4-C5-N6-C7 -46° | 1.1
5: C2-C3-N4-C5 14°; C3-N4-C5-N6 -79°; N4-C5-N6-C7 -43° | 1.1

**c1cc(Nc2[nH]nnc2C[C@H]2CCCN2)ccn1**

1: C2-C3-N4-C5 177°; C3-N4-C5-N6 58°; N8-C9-C10-C11 107°; C9-C10-C11-C12 -50°; hydrogen bond N4-H···N15 2.01 Å | 0.0
2: C2-C3-N4-C5 4°; C3-N4-C5-N6 -55°; N8-C9-C10-C11 153°; C9-C10-C11-C12 -50°; hydrogen bond N4-H···N15 1.90 Å | 4.6
3: C2-C3-N4-C5 3°; C3-N4-C5-N6 -56°; N8-C9-C10-C11 -123°; C9-C10-C11-C12 166°; hydrogen bond N4-H···N15 1.96 Å | 5.8

**c1cc(O[C@]23CC[C@H]4NCCCC[C@H]4[C@H]2CCSC3)cnn1**

1: C2-C3-O4-C5 -1°; C3-O4-C5-C6 -59°; O4 on C5 axial; C19 on C5 equatorial; N9 on C8 axial; C13 on C14 equatorial; C16 on C15 axial; O4 on C5 equatorial; C6 on C5 axial; C14 on C15 equatorial | 0.0
2: C2-C3-O4-C5 7°; C3-O4-C5-C6 173°; O4 on C5 axial; C19 on C5 equatorial; N9 on C8 axial; C13 on C14 equatorial; C16 on C15 axial; O4 on C5 equatorial; C6 on C5 axial; C14 on C15 equatorial | 2.9
3: C2-C3-O4-C5 68°; C3-O4-C5-C6 -72°; O4 on C5 axial; C19 on C5 equatorial; N9 on C8 axial; C13 on C14 equatorial; C16 on C15 axial; O4 on C5 equatorial; C6 on C5 axial; C14 on C15 equatorial | 3.8
4: C2-C3-O4-C5 -113°; C3-O4-C5-C6 -73°; O4 on C5 axial; C19 on C5 equatorial; N9 on C8 axial; C13 on C14 equatorial; C16 on C15 axial; O4 on C5 equatorial; C6 on C5 axial; C14 on C15 equatorial | 5.0
5: C2-C3-O4-C5 -12°; C3-O4-C5-C6 -54° | 16.2